## Reaction enthalpies from bond strengths (computed, isolated molecules, 298.15 K, bond dissociation enthalpies in kJ/mol, machine-learned potential, ±2 kJ/mol)

Cc1ccc(CN)o1 + F → CF + NCc1ccco1; broken C-C in Cc1ccc(CN)o1 472, F-H in F 570; formed C-F in CF 461, C-H in NCc1ccco1 501; ΔH 1042 - 962 = 80 kJ/mol